Calculated positions (Å), relaxed molecules. Atoms in no particular order

atom	x (Å)	y (Å)	z (Å)
C1	1.09	-1.01	-0.33
C2	3.41	-0.39	-0.07
H3	-0.65	0.10	4.14
O4	-2.93	-1.33	-1.92
H5	-1.02	-1.30	-0.10
H6	1.83	0.99	-0.54
C7	-0.62	-0.83	-2.14
C8	-0.79	0.76	3.30
H9	4.18	0.37	-0.07
H10	4.76	-1.98	0.42
H11	-1.57	3.96	2.54
H12	-1.27	2.47	4.50
C13	-2.47	0.59	-3.26
C14	-0.78	1.09	0.92
H15	-1.25	3.06	0.24
H16	0.65	-3.08	-0.02
H17	-0.39	-1.85	-2.43
C18	-1.30	2.92	2.40
O19	-0.65	0.71	-0.39
C20	1.42	-2.33	-0.04
C21	-0.34	-0.66	-0.66
H22	-0.32	-0.78	1.88
C23	2.09	-0.04	-0.34
C24	-2.10	-0.59	-2.41
H25	-2.07	1.49	-2.79
C26	3.74	-1.71	0.21
C27	2.74	-2.68	0.22
H28	-1.99	0.50	-4.24
H29	-3.54	0.66	-3.37
C30	-0.61	0.25	2.01
C31	-1.13	2.43	1.11
C32	-1.13	2.08	3.50
H33	0.01	-0.15	-2.71
H34	2.99	-3.71	0.44

Bonds of each atom but hydrogen, with their lengths:
C1: C20 1.39, C21 1.51, C23 1.39
C2: H9 1.08, C23 1.39, C26 1.39
O4: C24 1.22
C7: H17 1.09, C21 1.52, C24 1.52, H33 1.09
C8: H3 1.08, C30 1.40, C32 1.38
C13: C24 1.50, H25 1.09, H28 1.09, H29 1.08
C14: O19 1.37, C30 1.39, C31 1.40
C18: H11 1.08, C31 1.39, C32 1.39
O19: C14 1.37, C21 1.43
C20: C1 1.39, H16 1.08, C27 1.39
C21: C1 1.51, H5 1.09, C7 1.52, O19 1.43
C23: C1 1.39, C2 1.39, H6 1.08
C24: O4 1.22, C7 1.52, C13 1.50
C26: C2 1.39, H10 1.08, C27 1.39
C27: C20 1.39, C26 1.39, H34 1.08
C30: C8 1.40, C14 1.39, H22 1.08
C31: C14 1.40, H15 1.08, C18 1.39
C32: C8 1.38, H12 1.08, C18 1.39

Double bond: O4=C24
Aromatic bonds: C1:C20, C1:C23, C2:C23, C2:C26, C8:C30, C8:C32, C14:C30, C14:C31, C18:C31, C18:C32, C20:C27, C26:C27

SMILES: CC(=O)C[C@H](Oc1ccccc1)c1ccccc1

Atoms in the order of the SMILES: C13, C24, O4, C7, C21, O19, C14, C31, C18, C32, C8, C30, C1, C23, C2, C26, C27, C20

---

atom	x (Å)	y (Å)	z (Å)
H1	-3.50	1.02	0.14
O2	0.99	-1.36	-0.37
C3	2.21	-0.62	-0.39
C4	0.26	0.96	0.11
H5	0.52	0.71	1.14
H6	-0.54	-1.39	0.78
O7	-1.14	0.96	-0.07
C8	0.96	0.01	-0.81
H9	0.60	1.98	-0.09
O10	-3.27	0.16	0.48
H11	2.62	-0.39	0.58
B12	-1.93	-0.04	0.47
O13	-1.45	-1.19	1.01
H14	0.76	0.13	-1.86
H15	2.92	-0.94	-1.14

Bonds of each atom but hydrogen, with their lengths:
O2: C3 1.43, C8 1.44
C3: O2 1.43, C8 1.46, H11 1.08, H15 1.08
C4: H5 1.09, O7 1.41, C8 1.50, H9 1.09
O7: C4 1.41, B12 1.38
C8: O2 1.44, C3 1.46, C4 1.50, H14 1.08
O10: H1 0.95, B12 1.35
B12: O7 1.38, O10 1.35, O13 1.36
O13: H6 0.96, B12 1.36

SMILES: OB(O)OC[C@H]1CO1

Atoms in the order of the SMILES: O13, B12, O10, O7, C4, C8, C3, O2

---

atom	x (Å)	y (Å)	z (Å)
H1	1.41	1.45	-0.43
Si2	-1.21	0.11	0.27
P3	-0.45	-0.96	-1.54
H4	-2.56	-2.25	-1.26
H5	-2.12	1.20	-0.18
H6	-0.19	1.27	2.18
H7	0.60	-3.15	-1.41
C8	0.31	-2.41	-0.67
H9	1.79	2.91	2.23
H10	-2.72	-0.95	-2.46
H11	1.20	-2.09	-0.14
C12	2.17	2.45	1.32
H13	-0.38	-2.87	0.04
H14	2.86	1.66	1.61
C15	-2.05	-1.73	-2.07
H16	-1.86	-2.44	-2.87
H17	-2.00	-0.83	1.11
H18	0.87	0.01	1.57
C19	1.02	1.88	0.49
H20	0.36	2.70	0.18
H21	2.73	3.20	0.77
C22	0.21	0.83	1.26

Bonds of each atom but hydrogen, with their lengths:
Si2: P3 2.24, H5 1.49, H17 1.49, C22 1.87
P3: Si2 2.24, C8 1.85, C15 1.85
C8: P3 1.85, H7 1.09, H11 1.08, H13 1.09
C12: H9 1.09, H14 1.09, C19 1.53, H21 1.09
C15: P3 1.85, H4 1.09, H10 1.10, H16 1.09
C19: H1 1.09, C12 1.53, H20 1.10, C22 1.53
C22: Si2 1.87, H6 1.10, H18 1.10, C19 1.53

SMILES: CCC[SiH2]P(C)C

Atoms in the order of the SMILES: C12, C19, C22, Si2, P3, C15, C8

---

atom	x (Å)	y (Å)	z (Å)
H1	1.86	-0.34	0.88
C2	-0.41	-1.07	0.11
C3	-1.91	0.46	1.55
H4	-1.22	1.19	-1.46
F5	-3.11	0.85	1.10
O6	2.35	-0.28	-2.24
H7	3.36	-0.16	0.04
C8	-1.01	0.08	0.44
H9	-0.39	-2.05	0.55
H10	-0.10	-0.91	-2.08
F11	-2.10	-0.56	2.39
C12	1.75	-0.38	-1.18
N13	2.38	-0.36	0.02
C14	-0.48	0.86	-0.74
C15	0.24	-0.49	-1.13
H16	0.20	1.68	-0.50
F17	-1.41	1.48	2.26

Bonds of each atom but hydrogen, with their lengths:
C2: C8 1.34, H9 1.07, C15 1.52
C3: F5 1.34, C8 1.48, F11 1.33, F17 1.34
F5: C3 1.34
O6: C12 1.22
C8: C2 1.34, C3 1.48, C14 1.51
F11: C3 1.33
C12: O6 1.22, N13 1.36, C15 1.51
N13: H1 1.01, H7 1.00, C12 1.36
C14: H4 1.08, C8 1.51, C15 1.58, H16 1.09
C15: C2 1.52, H10 1.09, C12 1.51, C14 1.58
F17: C3 1.34

Double bonds: C2=C8, O6=C12

SMILES: NC(=O)[C@H]1C=C(C(F)(F)F)C1

Atoms in the order of the SMILES: N13, C12, O6, C15, C2, C8, C3, F5, F17, F11, C14

---

atom	x (Å)	y (Å)	z (Å)
H1	3.21	-0.70	-0.37
C2	3.64	-0.80	-2.49
H3	1.02	-0.21	-2.45
C4	-1.32	0.33	1.99
H5	-1.13	0.26	-1.45
C6	-1.68	0.38	0.64
C7	-3.59	0.77	2.64
C8	-2.26	0.53	2.99
F9	5.73	-1.26	-3.42
Cl10	-4.76	1.01	3.88
H11	3.23	-0.70	-3.49
H12	-0.29	0.14	2.27
H13	1.04	-0.22	0.65
C14	4.93	-1.09	-2.35
C15	-0.72	0.17	-0.45
C16	-3.02	0.63	0.32
H17	-3.31	0.68	-0.72
H18	-5.00	1.02	1.05
C19	-3.97	0.83	1.31
H20	5.45	-1.21	-1.42
C21	0.59	-0.12	-0.33
C22	1.46	-0.31	-1.46
H23	-1.98	0.49	4.03
C24	2.77	-0.61	-1.36

Bonds of each atom but hydrogen, with their lengths:
C2: H11 1.09, C14 1.33, C24 1.44
C4: C6 1.40, C8 1.39, H12 1.08
C6: C4 1.40, C15 1.47, C16 1.40
C7: C8 1.40, Cl10 1.72, C19 1.38
C8: C4 1.39, C7 1.40, H23 1.08
F9: C14 1.35
Cl10: C7 1.72
C14: C2 1.33, F9 1.35, H20 1.07
C15: H5 1.08, C6 1.47, C21 1.35
C16: C6 1.40, H17 1.08, C19 1.39
C19: C7 1.38, C16 1.39, H18 1.08
C21: H13 1.08, C15 1.35, C22 1.44
C22: H3 1.09, C21 1.44, C24 1.35
C24: H1 1.09, C2 1.44, C22 1.35

Double bonds: C2=C14, C15=C21, C22=C24
Aromatic bonds: C4:C6, C4:C8, C6:C16, C7:C8, C7:C19, C16:C19

SMILES: F/C=C/C=C/C=C/c1ccc(Cl)cc1

Atoms in the order of the SMILES: F9, C14, C2, C24, C22, C21, C15, C6, C16, C19, C7, Cl10, C8, C4

---

atom	x (Å)	y (Å)	z (Å)
C1	0.37	1.28	-0.61
H2	-0.27	1.87	0.03
C3	-2.74	0.01	0.90
C4	-2.51	0.35	-0.37
H5	0.21	0.85	2.07
N6	2.42	-1.67	1.76
H7	-3.09	1.16	-0.81
C8	2.64	-1.57	0.45
H9	1.40	-0.89	3.37
H10	3.34	-2.27	0.03
C11	-1.49	-0.31	-1.25
H12	-1.99	-0.74	-2.13
H13	-0.90	1.49	-2.31
C14	1.56	-0.80	2.30
H15	0.25	0.17	-2.45
C16	-0.43	0.68	-1.76
H17	-2.19	-0.79	1.37
H18	-3.49	0.51	1.49
C19	0.90	0.17	1.57
H20	-1.02	-1.13	-0.72
C21	1.12	0.27	0.21
H22	2.25	-0.59	-1.42
C23	2.02	-0.63	-0.36
Br24	1.65	2.58	-1.35

Bonds of each atom but hydrogen, with their lengths:
C1: H2 1.08, C16 1.52, C21 1.50, Br24 1.97
C3: C4 1.33, H17 1.08, H18 1.08
C4: C3 1.33, H7 1.09, C11 1.50
N6: C8 1.33, C14 1.34
C8: N6 1.33, H10 1.08, C23 1.39
C11: C4 1.50, H12 1.10, C16 1.54, H20 1.08
C14: N6 1.34, H9 1.09, C19 1.38
C16: C1 1.52, C11 1.54, H13 1.09, H15 1.09
C19: H5 1.09, C14 1.38, C21 1.38
C21: C1 1.50, C19 1.38, C23 1.39
C23: C8 1.39, C21 1.39, H22 1.09
Br24: C1 1.97

Double bond: C3=C4
Aromatic bonds: N6:C8, N6:C14, C8:C23, C14:C19, C19:C21, C21:C23

SMILES: C=CCC[C@H](Br)c1ccncc1

Atoms in the order of the SMILES: C3, C4, C11, C16, C1, Br24, C21, C19, C14, N6, C8, C23

---

atom	x (Å)	y (Å)	z (Å)
H1	-0.95	0.22	-2.92
H2	-0.17	1.76	-1.24
C3	-0.27	-0.90	-0.53
H4	0.10	-1.60	1.53
F5	-0.13	0.59	2.84
O6	-1.43	-0.75	0.33
H7	-0.15	1.43	1.04
F8	1.62	0.65	1.54
C9	-0.15	-0.74	0.92
Si10	0.02	0.42	-1.83
C11	0.27	0.56	1.54
H12	-0.15	-1.93	-0.87
H13	1.39	0.28	-2.34

Bonds of each atom but hydrogen, with their lengths:
C3: O6 1.45, C9 1.46, Si10 1.88, H12 1.09
F5: C11 1.36
O6: C3 1.45, C9 1.41
F8: C11 1.35
C9: C3 1.46, H4 1.08, O6 1.41, C11 1.50
Si10: H1 1.47, H2 1.48, C3 1.88, H13 1.47
C11: F5 1.36, H7 1.09, F8 1.35, C9 1.50

SMILES: FC(F)[C@H]1O[C@H]1[SiH3]

Atoms in the order of the SMILES: F5, C11, F8, C9, O6, C3, Si10

---

atom	x (Å)	y (Å)	z (Å)
H1	-2.16	0.88	-2.26
H2	0.65	-2.47	1.01
C3	-2.05	0.22	-1.41
N4	-5.54	0.40	-1.59
C5	-0.78	-0.14	-0.97
C6	2.20	0.55	0.41
H7	3.80	2.36	-0.62
C8	-1.77	-1.51	0.74
C9	3.94	2.11	0.43
H10	-3.92	-1.54	0.81
H11	4.99	2.13	0.70
C12	-0.63	-1.00	0.12
C13	0.67	-1.46	0.63
C14	-3.18	-0.28	-0.76
C15	1.87	-0.85	0.72
O16	1.46	1.41	-0.01
H17	-1.66	-2.20	1.57
O18	3.50	0.77	0.68
C19	-4.49	0.10	-1.22
H20	3.37	2.81	1.04
H21	2.69	-1.41	1.14
C22	-3.04	-1.15	0.32
H23	0.09	0.25	-1.47

Bonds of each atom but hydrogen, with their lengths:
C3: H1 1.08, C5 1.39, C14 1.40
N4: C19 1.15
C5: C3 1.39, C12 1.40, H23 1.08
C6: C15 1.47, O16 1.21, O18 1.35
C8: C12 1.39, H17 1.08, C22 1.39
C9: H7 1.09, H11 1.08, O18 1.43, H20 1.09
C12: C5 1.40, C8 1.39, C13 1.47
C13: H2 1.08, C12 1.47, C15 1.35
C14: C3 1.40, C19 1.44, C22 1.39
C15: C6 1.47, C13 1.35, H21 1.08
O16: C6 1.21
O18: C6 1.35, C9 1.43
C19: N4 1.15, C14 1.44
C22: C8 1.39, H10 1.08, C14 1.39

Double bonds: C6=O16, C13=C15
Triple bond: N4#C19
Aromatic bonds: C3:C5, C3:C14, C5:C12, C8:C12, C8:C22, C14:C22

SMILES: COC(=O)/C=C\c1ccc(C#N)cc1

Atoms in the order of the SMILES: C9, O18, C6, O16, C15, C13, C12, C8, C22, C14, C19, N4, C3, C5